**Enthalpies of homolysis (calculated, isolated molecules, 298.15 K, machine-learned potential, ±1.9 kJ/mol)**

CNc1ccnnn1

{"bond": "C-N", "radicals_formed": "[CH3] + [NH]c1ccnnn1", "enthalpy_of_homolysis_kj_per_mol": 346}
{"bond": "C-H", "radicals_formed": "[CH2]Nc1ccnnn1 + [H]", "enthalpy_of_homolysis_kj_per_mol": 386}
{"bond": "N-H", "radicals_formed": "C[N]c1ccnnn1 + [H]", "enthalpy_of_homolysis_kj_per_mol": 409}
{"bond": "C-N", "radicals_formed": "C[NH] + [c]1ccnnn1", "enthalpy_of_homolysis_kj_per_mol": 439}
{"bond": "C-H", "radicals_formed": "CNc1c[c]nnn1 + [H]", "enthalpy_of_homolysis_kj_per_mol": 451}
{"bond": "C-H", "radicals_formed": "CNc1[c]cnnn1 + [H]", "enthalpy_of_homolysis_kj_per_mol": 462}

CNc1ccno1

{"bond": "C-N", "radicals_formed": "[CH3] + [NH]c1ccno1", "enthalpy_of_homolysis_kj_per_mol": 289}
{"bond": "N-H", "radicals_formed": "C[N]c1ccno1 + [H]", "enthalpy_of_homolysis_kj_per_mol": 357}
{"bond": "C-H", "radicals_formed": "[CH2]Nc1ccno1 + [H]", "enthalpy_of_homolysis_kj_per_mol": 391}
{"bond": "C-N", "radicals_formed": "C[NH] + [c]1ccno1", "enthalpy_of_homolysis_kj_per_mol": 459}
{"bond": "C-H", "radicals_formed": "CNc1c[c]no1 + [H]", "enthalpy_of_homolysis_kj_per_mol": 484}
{"bond": "C-H", "radicals_formed": "CNc1[c]cno1 + [H]", "enthalpy_of_homolysis_kj_per_mol": 510}